Molecules relaxed and distorted: calculated positions (Å); atoms in the order of the SMILES, hydrogens last

COCCSC[SiH3]

0.53 eV higher:
19
positions
C -0.08 -0.49 2.75
O -0.25 -0.66 1.36
C -1.56 -0.33 0.96
C -1.68 -0.48 -0.54
S -0.74 0.74 -1.49
C 0.90 0.00 -1.50
Si 2.14 1.23 -2.20
H -0.76 -1.14 3.31
H 0.94 -0.77 2.99
H -0.26 0.54 3.05
H -2.28 -1.01 1.45
H -1.80 0.69 1.26
H -1.38 -1.48 -0.85
H -2.72 -0.33 -0.82
H 1.19 -0.25 -0.48
H 0.90 -0.91 -2.10
H 2.32 2.61 -1.10
H 1.70 1.71 -3.52
H 3.45 0.55 -2.34

Relaxed:
19
positions
C -0.08 -0.49 2.75
O -0.25 -0.66 1.36
C -1.56 -0.33 0.96
C -1.68 -0.48 -0.54
S -0.74 0.74 -1.49
C 0.90 0.00 -1.50
Si 2.14 1.23 -2.20
H -0.76 -1.14 3.31
H 0.94 -0.77 2.99
H -0.26 0.54 3.05
H -2.28 -1.01 1.45
H -1.80 0.69 1.26
H -1.38 -1.48 -0.85
H -2.72 -0.33 -0.82
H 1.19 -0.25 -0.48
H 0.90 -0.91 -2.10
H 2.29 2.38 -1.29
H 1.70 1.71 -3.52
H 3.45 0.55 -2.34

COC/C=C/C=N\c1ccncc1

Relaxed:
25
positions
C 2.52 2.81 1.01
O 1.92 1.64 0.51
C 2.86 0.80 -0.11
C 2.20 -0.42 -0.63
C 0.89 -0.69 -0.52
C 0.34 -1.93 -1.07
N -0.87 -2.31 -1.04
C -1.85 -1.50 -0.44
C -2.57 -0.57 -1.19
C -3.57 0.15 -0.56
N -3.91 0.01 0.72
C -3.22 -0.89 1.42
C -2.20 -1.67 0.90
H 2.98 3.39 0.21
H 1.73 3.40 1.47
H 3.28 2.58 1.76
H 3.65 0.52 0.60
H 3.35 1.33 -0.94
H 2.85 -1.13 -1.13
H 0.23 0.01 -0.03
H 1.05 -2.60 -1.55
H -2.34 -0.42 -2.23
H -4.14 0.89 -1.12
H -3.50 -1.00 2.46
H -1.68 -2.39 1.51

7.94 eV higher:
25
positions
C 2.48 3.05 1.09
O 1.92 1.67 0.56
C 2.67 0.76 -0.17
C 2.13 -0.31 -0.65
C 0.92 -0.62 -0.61
C 0.18 -1.90 -0.95
N -0.92 -2.26 -0.97
C -1.91 -1.49 -0.41
C -2.46 -0.46 -1.14
C -3.50 0.13 -0.54
N -4.00 -0.13 0.82
C -3.42 -1.03 1.43
C -2.29 -1.69 0.76
H 3.01 3.39 0.25
H 1.67 3.27 1.44
H 3.28 2.62 1.80
H 3.76 0.47 0.60
H 3.19 1.36 -0.89
H 3.01 -1.07 -1.13
H 0.24 0.06 -0.16
H 1.07 -2.65 -1.47
H -2.35 -0.46 -2.22
H -4.16 1.12 -0.88
H -3.48 -1.04 2.55
H -1.57 -2.42 1.56

COCC(=O)CCCl

0.36 eV higher:
17
positions
C 2.41 1.50 -0.56
O 1.33 0.60 -0.39
C 0.40 1.10 0.53
C -0.78 0.16 0.67
O -1.65 0.41 1.47
C -0.81 -1.07 -0.20
C -2.06 -1.88 0.03
Cl -2.07 -3.31 -1.04
H 2.07 2.45 -0.96
H 2.93 1.67 0.38
H 3.10 1.04 -1.27
H 0.00 2.08 0.21
H 0.84 1.24 1.52
H -0.74 -0.79 -1.12
H 0.09 -1.66 -0.02
H -2.95 -1.31 -0.18
H -2.11 -2.25 1.05

Relaxed:
17
positions
C 2.41 1.50 -0.56
O 1.33 0.60 -0.39
C 0.40 1.10 0.53
C -0.78 0.16 0.67
O -1.65 0.41 1.47
C -0.81 -1.07 -0.20
C -2.06 -1.88 0.03
Cl -2.07 -3.31 -1.04
H 2.07 2.45 -0.96
H 2.93 1.67 0.38
H 3.10 1.04 -1.27
H 0.00 2.08 0.21
H 0.84 1.24 1.52
H -0.73 -0.75 -1.25
H 0.09 -1.66 -0.02
H -2.95 -1.31 -0.18
H -2.11 -2.25 1.05

CO/C(CC#N)=N/O

0.33 eV higher:
14
positions
C -1.93 -0.03 -1.25
O -1.18 -0.59 -0.13
C 0.12 -0.21 -0.03
C 0.82 -0.76 1.21
C 0.82 0.25 2.23
N 0.82 1.01 3.12
N 0.64 0.54 -0.93
O 1.95 0.76 -0.64
H -2.89 -0.46 -1.10
H -1.48 -0.36 -2.12
H -1.91 0.99 -1.19
H 0.28 -1.62 1.52
H 1.85 -0.96 0.87
H 2.23 1.37 -1.38

Relaxed:
14
positions
C -1.92 -0.06 -1.23
O -1.19 -0.58 -0.12
C 0.10 -0.20 -0.06
C 0.80 -0.73 1.16
C 0.81 0.24 2.24
N 0.81 1.01 3.11
N 0.61 0.54 -0.96
O 1.96 0.81 -0.65
H -2.93 -0.45 -1.12
H -1.48 -0.39 -2.17
H -1.92 1.03 -1.21
H 0.29 -1.63 1.49
H 1.83 -0.97 0.90
H 2.22 1.38 -1.37

CC(C)(C)C=C=CCS

1.45 eV higher:
23
positions
C -1.42 -0.48 0.05
C -0.92 0.85 0.39
C -1.50 1.28 1.70
C -1.29 1.81 -0.64
C 0.60 0.78 0.47
C 1.35 -0.15 0.36
C 2.12 -1.29 0.25
C 2.61 -1.66 -1.15
S 1.90 -3.31 -1.72
H -1.09 -0.82 -0.98
H -2.53 -0.52 -0.02
H -1.11 -1.19 0.80
H -1.01 2.29 2.05
H -1.22 0.56 2.44
H -2.56 1.37 1.69
H -2.39 1.94 -0.74
H -0.95 2.91 -0.46
H -0.88 1.57 -1.65
H 1.10 1.78 0.62
H 2.28 -1.86 1.06
H 3.67 -1.89 -1.12
H 2.43 -0.98 -1.95
H 0.68 -2.90 -1.58

Relaxed:
23
positions
C -1.43 -0.52 0.02
C -0.89 0.86 0.39
C -1.45 1.29 1.75
C -1.31 1.88 -0.67
C 0.62 0.86 0.48
C 1.38 -0.19 0.34
C 2.12 -1.27 0.18
C 2.61 -1.72 -1.16
S 1.92 -3.33 -1.65
H -1.05 -0.83 -0.95
H -2.52 -0.49 -0.02
H -1.13 -1.26 0.76
H -1.07 2.27 2.04
H -1.18 0.57 2.52
H -2.54 1.35 1.71
H -2.40 1.94 -0.73
H -0.93 2.88 -0.43
H -0.93 1.60 -1.65
H 1.09 1.82 0.68
H 2.36 -1.89 1.03
H 3.69 -1.89 -1.14
H 2.40 -0.97 -1.92
H 0.64 -2.95 -1.59

CC#CC/C(=N\CC1CC1)OC

Relaxed:
27
positions
C 3.07 1.73 1.08
C 1.65 1.47 1.32
C 0.48 1.26 1.51
C -0.94 0.98 1.71
C -1.66 0.67 0.41
N -1.62 -0.39 -0.28
C -0.77 -1.49 0.13
C 0.06 -1.97 -1.04
C 1.37 -2.64 -0.76
C 1.33 -1.25 -1.35
O -2.42 1.72 0.04
C -3.11 1.56 -1.20
H 3.55 0.85 0.66
H 3.58 1.99 2.00
H 3.20 2.55 0.37
H -1.43 1.84 2.16
H -1.06 0.14 2.40
H -0.09 -1.23 0.95
H -1.41 -2.30 0.47
H -0.51 -2.34 -1.88
H 1.67 -3.45 -1.40
H 1.67 -2.73 0.27
H 1.60 -0.42 -0.71
H 1.61 -1.14 -2.39
H -3.65 2.49 -1.34
H -2.40 1.40 -2.00
H -3.79 0.72 -1.15

1.26 eV higher:
27
positions
C 3.08 1.73 1.08
C 1.63 1.49 1.30
C 0.46 1.24 1.47
C -0.91 0.99 1.64
C -1.67 0.71 0.36
N -1.64 -0.33 -0.25
C -0.75 -1.50 0.23
C -0.01 -2.04 -1.06
C 1.39 -2.60 -0.80
C 1.32 -1.28 -1.36
O -2.42 1.73 0.03
C -3.10 1.52 -1.25
H 3.57 0.87 0.60
H 3.61 1.98 1.99
H 3.24 2.57 0.46
H -1.42 1.92 2.16
H -1.12 0.12 2.39
H -0.10 -1.19 0.99
H -1.44 -2.35 0.43
H -0.55 -2.42 -1.86
H 1.73 -3.43 -1.38
H 1.66 -2.74 0.27
H 1.55 -0.39 -0.68
H 1.59 -1.11 -2.39
H -3.61 2.52 -1.36
H -2.41 1.43 -2.09
H -3.79 0.69 -1.16

CC(=O)[C@@H](CN)COc1ccccc1

Relaxed:
29
positions
C -0.22 -2.62 -1.58
C -0.80 -2.23 -0.25
O -0.66 -2.90 0.75
C -1.58 -0.92 -0.18
C -2.82 -1.10 0.68
N -3.63 -2.21 0.18
C -0.69 0.16 0.41
O 0.39 0.37 -0.49
C 1.33 1.29 -0.13
C 2.36 1.49 -1.05
C 3.36 2.41 -0.77
C 3.35 3.13 0.42
C 2.32 2.93 1.32
C 1.30 2.01 1.06
H 0.37 -3.53 -1.48
H 0.39 -1.80 -1.96
H -1.04 -2.78 -2.28
H -1.88 -0.63 -1.19
H -3.42 -0.19 0.61
H -2.52 -1.22 1.72
H -3.22 -3.08 0.50
H -4.56 -2.17 0.57
H -1.25 1.09 0.54
H -0.31 -0.17 1.38
H 2.35 0.92 -1.97
H 4.15 2.56 -1.49
H 4.13 3.84 0.63
H 2.30 3.48 2.25
H 0.51 1.87 1.78

0.15 eV higher:
29
positions
C -0.22 -2.62 -1.58
C -0.80 -2.23 -0.25
O -0.66 -2.90 0.75
C -1.58 -0.92 -0.18
C -2.82 -1.10 0.68
N -3.63 -2.21 0.18
C -0.69 0.16 0.41
O 0.39 0.37 -0.49
C 1.33 1.29 -0.13
C 2.36 1.49 -1.05
C 3.36 2.41 -0.77
C 3.35 3.13 0.42
C 2.32 2.93 1.32
C 1.30 2.01 1.06
H 0.37 -3.53 -1.48
H 0.39 -1.80 -1.96
H -0.97 -2.76 -2.23
H -1.88 -0.63 -1.19
H -3.42 -0.19 0.61
H -2.52 -1.22 1.72
H -3.22 -3.08 0.50
H -4.56 -2.17 0.57
H -1.25 1.09 0.54
H -0.31 -0.17 1.38
H 2.35 0.92 -1.97
H 4.15 2.56 -1.49
H 4.13 3.84 0.63
H 2.30 3.48 2.25
H 0.51 1.87 1.78